## Computed reaction enthalpies from bond strengths (gas phase, 298.15 K, bond dissociation enthalpies in kcal/mol, ±0.5 kcal/mol)

CN(C)c1cnc([N+](=O)[O-])nc1 + [H][H] (hydrogen) → O=[NH+][O-] + CN(C)c1cncnc1: ΔH -9.6 kcal/mol
  broken: N-C in CN(C)c1cnc([N+](=O)[O-])nc1 66.6, H-H in [H][H] (hydrogen) 104.1
  formed: N-H in O=[NH+][O-] 70.4, C-H in CN(C)c1cncnc1 109.9